# Calculated dissociation curves of CSCF and CN, S···N (isolated molecules, molecules kept rigid in the shapes that they have in contact, zero with the same shapes far apart, from a machine-learned potential, ±0.4 kJ/mol)

distance (Å)  interaction energy (kJ/mol)
3.03          -9
3.23          -16
3.43          -18
3.63          -17
3.83          -15
4.13          -12
4.43          -9
4.93          -5
5.43          -3
6.43          -1
7.43          -1
9.43          0